# Electron affinities of radicals (computed, gas phase, 298.15 K, ±2 kJ/mol)

radical: anion; electron affinity (kJ/mol)
[O]S(=O)(=O)OCCC(F)(F)F: O=S(=O)([O-])OCCC(F)(F)F; 492
CC(C)[CH]C(=O)OCC(C)C: CC(C)[CH-]C(=O)OCC(C)C; 164
[CH2]S(=O)C=COCC(=C)F: C=C(F)COC=CS([CH2-])=O; 193